## Vibrations (calculated, isolated molecules, harmonic)

### O=C(O)N(CF)OC(F)(F)F, C3H3F4NO3

Harmonic vibrations (cm^-1): 58, 77, 93, 104, 118, 239, 264, 345, 391, 478, 500, 549, 572, 611, 637, 667, 721, 794, 830, 909, 1018, 1056, 1169, 1198, 1232, 1241, 1272, 1316, 1343, 1432, 1464, 1499, 1830, 3124, 3196, 3799
Zero-point energy: 216.2 kJ/mol
Entropy at 298.15 K (vibrations below 60 cm^-1 counted as 60): 421.1 J/(mol K)
Rotational constants (GHz): 1.652, 0.857, 0.673

### C1C[C@@H]2CN[C@@H]3SCN[C@@H]3[C@@H]2N1, C8H15N3S

Harmonic vibrations (cm^-1): 47, 119, 170, 213, 242, 268, 298, 341, 397, 400, 495, 524, 608, 631, 689, 726, 735, 764, 797, 857, 859, 884, 898, 916, 931, 948, 959, 972, 1040, 1044, 1063, 1089, 1105, 1131, 1147, 1152, 1162, 1194, 1215, 1223, 1255, 1272, 1287, 1292, 1316, 1330, 1341, 1353, 1361, 1373, 1381, 1390, 1398, 1440, 1486, 1490, 1498, 1501, 1503, 1532, 3005, 3027, 3030, 3036, 3046, 3048, 3070, 3074, 3090, 3093, 3106, 3141, 3477, 3500, 3562
Zero-point energy: 630.2 kJ/mol
Entropy at 298.15 K (vibrations below 60 cm^-1 counted as 60): 409.7 J/(mol K)
Rotational constants (GHz): 1.751, 0.638, 0.545

### C1C[C@@H]2CN[C@@H]3SCN[C@@H]3[C@H]2N1, C8H15N3S

Harmonic vibrations (cm^-1): 35, 70, 127, 181, 218, 228, 307, 338, 371, 399, 484, 498, 558, 626, 640, 680, 706, 768, 814, 840, 845, 869, 893, 906, 943, 951, 966, 1015, 1060, 1065, 1093, 1101, 1127, 1139, 1148, 1166, 1175, 1181, 1210, 1234, 1253, 1260, 1281, 1289, 1298, 1315, 1340, 1355, 1359, 1367, 1386, 1399, 1415, 1448, 1481, 1484, 1500, 1502, 1508, 1537, 2878, 3000, 3031, 3037, 3049, 3056, 3066, 3075, 3084, 3086, 3116, 3145, 3482, 3523, 3547
Zero-point energy: 627.6 kJ/mol
Entropy at 298.15 K (vibrations below 60 cm^-1 counted as 60): 422.1 J/(mol K)
Rotational constants (GHz): 1.734, 0.597, 0.470

### C[Si](C)(C)C(=O)CC(=O)C1CC1, C9H16O2Si

Harmonic vibrations (cm^-1): 28, 30, 46, 53, 107, 123, 137, 141, 170, 183, 195, 203, 209, 242, 258, 315, 363, 405, 520, 564, 619, 651, 688, 708, 712, 746, 756, 773, 801, 812, 840, 867, 872, 876, 902, 928, 943, 1033, 1060, 1095, 1112, 1131, 1142, 1216, 1224, 1232, 1238, 1286, 1290, 1296, 1426, 1456, 1460, 1461, 1461, 1466, 1469, 1471, 1481, 1499, 1685, 1746, 3026, 3028, 3034, 3063, 3109, 3112, 3117, 3117, 3121, 3126, 3138, 3152, 3154, 3198, 3246, 3259
Zero-point energy: 605.4 kJ/mol
Entropy at 298.15 K (vibrations below 60 cm^-1 counted as 60): 528.7 J/(mol K)
Rotational constants (GHz): 1.356, 0.496, 0.477

### O/N=C/c1cccc2ccnc(/C=C/OC(F)(F)F)c12, C13H9F3N2O2

Harmonic vibrations (cm^-1): 16, 29, 42, 61, 86, 96, 142, 156, 186, 204, 223, 233, 298, 310, 345, 382, 420, 427, 447, 460, 476, 494, 508, 537, 559, 602, 616, 626, 677, 687, 706, 777, 798, 804, 816, 846, 864, 878, 928, 929, 953, 976, 981, 988, 1000, 1022, 1044, 1107, 1142, 1162, 1183, 1215, 1217, 1252, 1260, 1280, 1294, 1305, 1320, 1344, 1354, 1386, 1397, 1437, 1466, 1480, 1532, 1603, 1627, 1650, 1675, 1715, 3138, 3182, 3184, 3199, 3201, 3212, 3213, 3230, 3838
Zero-point energy: 535.1 kJ/mol
Entropy at 298.15 K (vibrations below 60 cm^-1 counted as 60): 554.0 J/(mol K)
Rotational constants (GHz): 0.520, 0.189, 0.142

### O/N=C/c1cccc2ccnc(/C=C\OC(F)(F)F)c12, C13H9F3N2O2

Harmonic vibrations (cm^-1): 33, 36, 42, 63, 78, 111, 138, 162, 186, 193, 236, 249, 300, 334, 377, 408, 429, 436, 450, 472, 474, 506, 524, 543, 577, 592, 616, 628, 652, 686, 734, 755, 764, 789, 805, 828, 854, 871, 924, 926, 932, 957, 982, 984, 999, 1027, 1046, 1096, 1114, 1140, 1182, 1208, 1222, 1243, 1260, 1276, 1284, 1293, 1321, 1346, 1367, 1395, 1427, 1445, 1468, 1483, 1531, 1605, 1627, 1652, 1680, 1719, 3144, 3183, 3184, 3199, 3201, 3203, 3211, 3228, 3838
Zero-point energy: 535.2 kJ/mol
Entropy at 298.15 K (vibrations below 60 cm^-1 counted as 60): 547.7 J/(mol K)
Rotational constants (GHz): 0.495, 0.272, 0.232